Enthalpies of homolysis (calculated, gas phase, 298.15 K, ±2 kJ/mol)

CC(NC(=O)c1ccccc1)[N+](=O)[O-]

bond: radicals formed; enthalpy of homolysis (kJ/mol)
C-C: [CH3] (methyl radical) + O=C(N[CH][N+](=O)[O-])c1ccccc1; 333.9
C-N: C[CH][N+](=O)[O-] + [NH]C(=O)c1ccccc1; 387.1
C-N: CC([NH])[N+](=O)[O-] + O=[C]c1ccccc1; 401.9
C-C: CC(N[C]=O)[N+](=O)[O-] + [c]1ccccc1 (phenyl radical); 433.2
C-H: [CH2]C(NC(=O)c1ccccc1)[N+](=O)[O-] + [H] (hydrogen atom); 432.3
C-H: C[C](NC(=O)c1ccccc1)[N+](=O)[O-] + [H] (hydrogen atom); 361.8
N-H: CC([N]C(=O)c1ccccc1)[N+](=O)[O-] + [H] (hydrogen atom); 460.0
C-H: CC(NC(=O)c1[c]cccc1)[N+](=O)[O-] + [H] (hydrogen atom); 464.7
C-H: CC(NC(=O)c1c[c]ccc1)[N+](=O)[O-] + [H] (hydrogen atom); 473.0
C-H: CC(NC(=O)c1cc[c]cc1)[N+](=O)[O-] + [H] (hydrogen atom); 472.8
C-N: C[CH]NC(=O)c1ccccc1 + O=[N+][O-]; 237.3

CC(S)NC(=O)c1ccccc1

C-C: [CH3] (methyl radical) + O=C(N[CH]S)c1ccccc1; 347.6
C-S: C[CH]NC(=O)c1ccccc1 + [SH] (sulfanyl radical); 289.8
C-N: C[CH]S + [NH]C(=O)c1ccccc1; 378.2
C-N: CC([NH])S + O=[C]c1ccccc1; 400.4
C-C: CC(S)N[C]=O + [c]1ccccc1 (phenyl radical); 428.1
C-H: [CH2]C(S)NC(=O)c1ccccc1 + [H] (hydrogen atom); 428.3
C-H: C[C](S)NC(=O)c1ccccc1 + [H] (hydrogen atom); 386.5
S-H: CC([S])NC(=O)c1ccccc1 + [H] (hydrogen atom); 373.7
N-H: CC(S)[N]C(=O)c1ccccc1 + [H] (hydrogen atom); 439.9
C-H: CC(S)NC(=O)c1[c]cccc1 + [H] (hydrogen atom); 464.2
C-H: CC(S)NC(=O)c1c[c]ccc1 + [H] (hydrogen atom); 472.4
C-H: CC(S)NC(=O)c1cc[c]cc1 + [H] (hydrogen atom); 472.4

CCC(C)NC(=O)c1ccccc1

C-C: [CH3] (methyl radical) + [CH2]C(C)NC(=O)c1ccccc1; 376.9
C-C: [CH2]C (ethyl radical) + C[CH]NC(=O)c1ccccc1; 345.1
C-C: CC[CH]NC(=O)c1ccccc1 + [CH3] (methyl radical); 350.2
C-N: C[CH]CC + [NH]C(=O)c1ccccc1; 396.6
C-N: CCC(C)[NH] + O=[C]c1ccccc1; 404.5
C-C: CCC(C)N[C]=O + [c]1ccccc1 (phenyl radical); 421.2
C-H: [CH2]CC(C)NC(=O)c1ccccc1 + [H] (hydrogen atom); 424.5
C-H: C[CH]C(C)NC(=O)c1ccccc1 + [H] (hydrogen atom); 415.0
C-H: CC[C](C)NC(=O)c1ccccc1 + [H] (hydrogen atom); 395.8
C-H: [CH2]C(CC)NC(=O)c1ccccc1 + [H] (hydrogen atom); 426.9
N-H: CCC(C)[N]C(=O)c1ccccc1 + [H] (hydrogen atom); 441.8
C-H: CCC(C)NC(=O)c1[c]cccc1 + [H] (hydrogen atom); 462.6
C-H: CCC(C)NC(=O)c1c[c]ccc1 + [H] (hydrogen atom); 471.6
C-H: CCC(C)NC(=O)c1cc[c]cc1 + [H] (hydrogen atom); 472.1

CCC(C=O)NC(=O)c1ccccc1

C-C: [CH3] (methyl radical) + [CH2]C(C=O)NC(=O)c1ccccc1; 382.2
C-C: [CH2]C (ethyl radical) + O=C[CH]NC(=O)c1ccccc1; 292.4
C-C: CC[CH]NC(=O)c1ccccc1 + [CH]=O (formyl radical); 327.9
C-N: CC[CH]C=O + [NH]C(=O)c1ccccc1; 364.6
C-N: CCC([NH])C=O + O=[C]c1ccccc1; 411.2
C-C: CCC(C=O)N[C]=O + [c]1ccccc1 (phenyl radical); 427.3
C-H: [CH2]CC(C=O)NC(=O)c1ccccc1 + [H] (hydrogen atom); 423.8
C-H: C[CH]C(C=O)NC(=O)c1ccccc1 + [H] (hydrogen atom); 416.1
C-H: CC[C](C=O)NC(=O)c1ccccc1 + [H] (hydrogen atom); 331.4
C-H: CCC([C]=O)NC(=O)c1ccccc1 + [H] (hydrogen atom); 383.0
N-H: CCC(C=O)[N]C(=O)c1ccccc1 + [H] (hydrogen atom); 452.1
C-H: CCC(C=O)NC(=O)c1[c]cccc1 + [H] (hydrogen atom); 465.2
C-H: CCC(C=O)NC(=O)c1c[c]ccc1 + [H] (hydrogen atom); 471.8
C-H: CCC(C=O)NC(=O)c1cc[c]cc1 + [H] (hydrogen atom); 472.2